Reaction thermochemistry (computed, gas phase, 298.15 K, machine-learned potential, ±3 kJ/mol):

reaction: ΔH (kJ/mol)
hydrogen cyanide, C#N + Cc1cc(C(N)=O)[nH]n1 -> N#Cc1cc(C(N)=O)[nH]n1 + methane, C: -20.7
ammonia, N + N#Cc1cc(C(=O)O)[nH]n1 -> N#Cc1cc(C(N)=O)[nH]n1 + water, O: -10.0
CCCc1cc(C#N)n[nH]1 -> N#Cc1cc(C2CC2)[nH]n1 + hydrogen, [H][H]: 152.3
CC(C)c1cc(C#N)n[nH]1 -> N#Cc1cc(C2CC2)[nH]n1 + hydrogen, [H][H]: 156.0